Geometry, calculated (gas phase, Å, at the energy minimum)

19
C5H9NO3S
H 0.1831 0.9102 -1.6473
S -0.5737 2.2681 0.8511
H 0.7195 -0.5320 -2.4832
H 3.4281 0.8239 -0.6272
C -0.5414 -0.9829 1.6562
C -0.5400 -0.9635 -0.7957
H -2.3820 0.7843 1.3538
C 1.8115 -0.0957 -0.7362
C 0.5136 -0.1153 -1.4947
H -0.2852 1.9147 2.1094
O 2.6209 0.8913 -1.1527
H -0.1438 -1.9622 -0.6215
N -0.9617 -0.4343 0.4839
O 2.1211 -0.8803 0.1229
H 0.0105 -1.9199 1.5217
O -0.7619 -0.4865 2.7436
H -1.4117 -1.0574 -1.4451
C -1.6507 0.8268 0.5531
H -2.1564 1.0109 -0.3921
SMILES: O=CN(CS)CCC(=O)O

16
C4H8ClNOS
N -0.1798 0.2253 -0.3403
O -2.3286 -0.4355 -0.6748
H 0.3538 2.1292 -0.9213
H 1.2364 -1.1277 0.3176
C -0.3611 -1.0436 1.7645
Cl 0.3905 0.2412 2.7565
H -0.1184 -1.9907 2.2371
H -1.4331 -0.8806 1.7900
C -1.4400 0.3802 -0.8185
C 0.8335 1.2131 -0.5881
H 1.3822 1.4267 0.3265
H -0.3001 -1.8395 -0.1991
C 0.1551 -1.0095 0.3424
H -1.5829 1.3324 -1.3497
S 2.1050 0.7133 -1.7927
H 1.2873 0.6657 -2.8501
SMILES: O=CN(CS)CCCl

26
C10H10F3NOS
C -2.8658 -2.7061 -1.4462
C -0.1119 0.4399 -0.5173
H 4.2335 1.4339 1.7820
H -2.9562 -1.0117 0.6371
F -2.7926 -3.1051 -2.7185
C -1.2071 0.1872 0.3104
C -1.9100 -1.5895 -1.1468
C -2.1049 -0.8215 -0.0005
C 1.3720 2.5935 1.9628
C 0.8538 1.5510 -0.1890
C 0.0741 -0.3380 -1.6542
H 1.7012 1.5164 -0.8790
O 1.9785 2.6716 3.0107
H -1.3499 0.7808 1.2034
F -4.1333 -2.3480 -1.2106
F -2.6208 -3.7809 -0.6827
H 0.7735 3.4212 1.5556
C 2.1569 0.3606 1.5514
N 1.3342 1.4819 1.1762
H 2.1733 0.2913 2.6333
H -0.6740 -1.9548 -2.8587
H 0.3668 2.5192 -0.3158
C -0.8225 -1.3533 -1.9745
H 0.9267 -0.1539 -2.2945
H 1.7374 -0.5496 1.1294
S 3.8672 0.4638 0.9361
SMILES: O=CN(CS)Cc1ccc(C(F)(F)F)cc1

23
C9H10FNOS
H 0.8748 -1.1942 -2.0779
H 1.9859 -0.2877 -0.2511
H -3.0758 1.6728 -1.2921
H 1.6699 1.4251 0.0143
F -3.2485 0.0695 -3.3012
N 0.8816 0.1859 1.4568
H 1.7612 1.9369 2.0709
S 1.7252 -2.3733 1.9464
C 1.2256 0.4303 0.0681
H -1.1126 -1.3498 -3.5760
C 0.4063 -1.1240 1.8188
H 2.2453 -1.8687 3.0715
C -2.1755 0.1570 -2.5002
C -1.0880 -0.6568 -2.7487
C 0.0157 -0.5592 -1.9055
H -1.0974 1.8302 0.2135
H -0.2778 -1.4804 1.0524
C 0.0275 0.3369 -0.8416
O 1.3081 0.7156 3.6315
C -1.0912 1.1411 -0.6209
C 1.3497 0.9900 2.4494
H -0.1086 -1.0559 2.7703
C -2.2018 1.0585 -1.4486
SMILES: O=CN(CS)Cc1ccc(F)cc1

20
C7H9NOS2
H 1.1008 1.7800 1.7860
H 1.0420 -1.3432 0.1200
H -1.9275 0.7720 0.2159
H 0.1356 -2.6853 -0.6139
C 1.0934 1.8081 0.7063
S 0.4439 1.3791 -1.7252
N -0.9846 -1.0217 -0.1438
C 0.1131 -1.9082 0.1415
C 1.7968 2.3850 -1.4208
H -1.0032 -3.4819 1.4772
O -2.2790 -2.7368 -0.8999
H 2.3511 2.8052 -2.2425
H 2.8402 3.1175 0.3184
C -2.1386 -1.5643 -0.6192
H -0.8951 0.2230 1.5356
C 2.0306 2.5297 -0.0846
H -2.9389 -0.8207 -0.7421
S 0.0224 -2.6801 1.7877
C -0.9707 0.3027 0.4475
C 0.1675 1.1399 -0.0442
SMILES: O=CN(CS)Cc1cccs1

18
C4H9F2NOSi
H -1.7213 0.4760 0.1173
H -0.6824 -1.6567 2.1528
H 0.6537 -0.0099 -2.7517
N 0.3641 0.4335 -0.0618
H -2.1584 0.0280 3.0402
C -0.8398 0.7044 0.7182
F -1.2296 -0.4234 -2.2496
H -0.8752 1.7771 0.9173
F 0.2399 -1.9620 -2.7619
Si -0.8650 -0.2094 2.3724
C 0.0932 -0.7461 -2.1807
C 0.5184 -0.8379 -0.7349
C 1.3338 1.3647 -0.2338
H -0.0946 -1.5908 -0.2427
H 1.5635 -1.1391 -0.7051
O 2.3291 1.1962 -0.9118
H 1.1304 2.2991 0.3086
H 0.2402 0.2963 3.2072
SMILES: O=CN(C[SiH3])CC(F)F